Calculated positions (Å), a relaxed molecule. Atoms in the order of the SMILES, hydrogens last

atom x y z
C1 1.005 3.539 0.505
C2 0.524 2.658 -0.380
C3 -0.929 2.269 -0.367
O4 -1.134 0.882 -0.108
C5 -0.771 0.491 1.140
C6 -0.550 -0.783 1.447
O7 -0.642 -1.746 0.462
C8 -0.404 -3.030 0.839
C9 -0.555 -3.947 -0.335
O10 -0.121 -3.354 1.959
S11 1.569 2.095 -1.684
C12 1.328 0.302 -1.672
H13 0.351 3.999 1.233
H14 2.045 3.831 0.499
H15 -1.379 2.441 -1.342
H16 -1.456 2.864 0.385
H17 -0.690 1.254 1.904
H18 -0.311 -1.121 2.440
H19 0.072 -3.604 -1.155
H20 -0.284 -4.954 -0.042
H21 -1.588 -3.924 -0.676
H22 2.026 -0.078 -2.415
H23 0.315 0.026 -1.941
H24 1.577 -0.111 -0.698

SMILES: C=C(CO/C=C\OC(C)=O)SC